## Conformers of Fc1ccc([C@@H]2CC[C@H]2c2ccccc2)cc1 (computed, isolated molecules, atoms numbered as in the SMILES, hydrogens last, from a machine-learned potential, ±0.4 kJ/mol)

{"conformer": "1", "shape": "C4-C5-C6-C7 -25°; C8-C9-C10-C11 54°", "delta_e_kj_per_mol": 0.0}
{"conformer": "2", "shape": "C4-C5-C6-C7 52°; C8-C9-C10-C11 -26°", "delta_e_kj_per_mol": 0.5}
{"conformer": "3", "shape": "C4-C5-C6-C7 45°; C8-C9-C10-C11 45°", "delta_e_kj_per_mol": 0.5}
{"conformer": "4", "shape": "C4-C5-C6-C7 5°; C8-C9-C10-C11 -155°", "delta_e_kj_per_mol": 1.2}
{"conformer": "5", "shape": "C4-C5-C6-C7 125°; C8-C9-C10-C11 126°", "delta_e_kj_per_mol": 1.9}